A relaxed molecule: calculated positions (Å); atoms in the order of the SMILES, hydrogens last

Positions:
N1 2.822 -4.253 1.222
C2 2.010 -3.458 0.999
C3 1.039 -2.459 0.719
C4 1.165 -1.169 0.325
C5 -0.186 -0.729 0.224
C6 -0.668 0.584 -0.161
C7 0.091 1.672 -0.508
C8 -0.698 2.804 -0.831
C9 -2.036 2.547 -0.721
S10 -2.348 0.940 -0.228
N11 -1.025 -1.693 0.535
O12 -0.256 -2.800 0.851
H13 2.072 -0.626 0.141
H14 1.170 1.661 -0.531
H15 -0.297 3.760 -1.130
H16 -2.857 3.219 -0.905

SMILES: N#Cc1cc(-c2cccs2)no1